Effects of one substituent, computed (isolated molecules, 298.15 K, from a machine-learned potential, ±0.5 kcal/mol):

**Bond dissociation enthalpy**

| substituent | molecule | product | bond dissociation enthalpy (kcal/mol) |
| --- | --- | --- | --- |
| nitroamino | C=CCCCCN[N+](=O)[O-] | [CH2]C=C + [CH2]CCN[N+](=O)[O-] | 74.3 |
| methyl | C=CCCCCC | [CH2]C=C + [CH2]CCC | 74.4 |
| H | C=CCCCC | [CH2]C=C + [CH2]CC | 74.5 |
| ethyl | C=CCCCCCC | [CH2]C=C + [CH2]CCCC | 74.5 |
| acetamido | C=CCCCCNC(C)=O | [CH2]C=C + [CH2]CCNC(C)=O | 74.5 |
| dimethylamino | C=CCCCCN(C)C | [CH2]C=C + [CH2]CCN(C)C | 74.7 |
| fluoro | C=CCCCCF | [CH2]C=C + [CH2]CCF | 74.7 |
| peroxycarboxy | C=CCCCCC(=O)OO | [CH2]C=C + [CH2]CCC(=O)OO | 75.3 |

| substituent | molecule | product | bond dissociation enthalpy (kcal/mol) |
| --- | --- | --- | --- |
| methyl | C=Cc1cccc(CCC)c1 | C=Cc1c[c]cc(CCC)c1 + [H] | 112.4 |
| phenyl | C=Cc1cccc(CCc2ccccc2)c1 | C=Cc1c[c]cc(CCc2ccccc2)c1 + [H] | 112.5 |
| dimethylamino | C=Cc1cccc(CCN(C)C)c1 | C=Cc1c[c]cc(CCN(C)C)c1 + [H] | 112.5 |
| acetamido | C=Cc1cccc(CCNC(C)=O)c1 | C=Cc1c[c]cc(CCNC(C)=O)c1 + [H] | 112.5 |
| formyl | C=Cc1cccc(CCC=O)c1 | C=Cc1c[c]cc(CCC=O)c1 + [H] | 112.5 |
| vinyl | C=CCCc1cccc(C=C)c1 | C=CCCc1c[c]cc(C=C)c1 + [H] | 112.5 |
| bromo | C=Cc1cccc(CCBr)c1 | C=Cc1c[c]cc(CCBr)c1 + [H] | 112.7 |
| trifluoromethyl | C=Cc1cccc(CCC(F)(F)F)c1 | C=Cc1c[c]cc(CCC(F)(F)F)c1 + [H] | 112.7 |

**Deprotonation enthalpy**

| substituent | molecule | product | deprotonation enthalpy (kcal/mol) |
| --- | --- | --- | --- |
| phosphono | CSCC(=O)CP(=O)(O)O | CSCC(=O)[CH-]P(=O)(O)O | 329.7 |
| cyano | CSCC(=O)CC#N | CSCC(=O)[CH-]C#N | 333.6 |
| methoxycarbonyl | COC(=O)CC(=O)CSC | COC(=O)[CH-]C(=O)CSC | 339.2 |
| dimethoxyphosphoryl | COP(=O)(CC(=O)CSC)OC | COP(=O)([CH-]C(=O)CSC)OC | 341.5 |
| methylthio | CSCC(=O)CSC | CS[CH-]C(=O)CSC | 352.6 |
| hydroxymethyl | CSCC(=O)CCO | CSCC(=O)[CH-]CO | 353.6 |
| amino | CSCC(=O)CN | CSCC(=O)[CH-]N | 359.5 |
| methyl | CCC(=O)CSC | C[CH-]C(=O)CSC | 362.6 |